Relaxed molecules, computed positions (Å). Atoms in the order of the SMILES, hydrogens last

23
C7H14OS
C -0.308 -0.137 -2.601
C 0.389 0.410 -1.604
C 0.820 1.846 -1.629
C 0.807 -0.402 -0.410
C 0.431 0.201 0.943
C 0.856 -0.717 2.081
O 0.602 -0.164 3.350
S -1.322 0.655 1.088
C -2.135 -0.886 0.623
H -0.608 -1.177 -2.573
H -0.589 0.438 -3.472
H 0.567 2.313 -2.578
H 0.336 2.411 -0.832
H 1.899 1.929 -1.479
H 1.897 -0.511 -0.419
H 0.394 -1.409 -0.490
H 0.939 1.158 1.078
H 0.367 -1.691 1.968
H 1.933 -0.883 2.022
H -0.304 0.165 3.325
H -1.983 -1.100 -0.432
H -3.196 -0.733 0.804
H -1.795 -1.718 1.234

Bonds of each atom but hydrogen, with their lengths:
C1: C2 1.334, H10 1.083, H11 1.081
C2: C1 1.334, C3 1.499, C4 1.503
C3: C2 1.499, H12 1.088, H13 1.090, H14 1.093
C4: C2 1.503, C5 1.528, H15 1.095, H16 1.091
C5: C4 1.528, C6 1.523, S8 1.817, H17 1.092
C6: C5 1.523, O7 1.407, H18 1.096, H19 1.091
O7: C6 1.407, H20 0.964
S8: C5 1.817, C9 1.803
C9: S8 1.803, H21 1.087, H22 1.087, H23 1.087

Double bond: C1=C2

SMILES: C=C(C)C[C@H](CO)SC

28
C12H12FNO2
C -1.232 -1.796 1.607
C -1.800 -2.376 0.551
O -1.656 -2.050 -0.764
C -0.789 -0.957 -1.063
C -1.488 0.341 -0.797
C -1.000 1.386 -0.120
C 0.338 1.506 0.479
C 0.453 2.068 1.756
C 1.687 2.179 2.382
C 2.810 1.739 1.704
F 4.008 1.848 2.300
C 2.742 1.207 0.430
C 1.499 1.095 -0.183
C -0.383 -1.057 -2.534
N -1.068 -1.953 -3.270
O 0.491 -0.334 -2.975
H -0.579 -0.941 1.547
H -1.447 -2.206 2.581
H -2.465 -3.221 0.648
H 0.129 -1.044 -0.480
H -2.504 0.382 -1.170
H -1.669 2.223 0.047
H -0.436 2.409 2.270
H 1.788 2.601 3.371
H 3.648 0.901 -0.071
H 1.430 0.716 -1.195
H -0.805 -2.078 -4.230
H -1.704 -2.587 -2.822

Bonds of each atom but hydrogen, with their lengths:
C1: C2 1.332, H17 1.078, H18 1.078
C2: C1 1.332, O3 1.362, H19 1.080
O3: C2 1.362, C4 1.427
C4: O3 1.427, C5 1.498, C14 1.529, H20 1.091
C5: C4 1.498, C6 1.337, H21 1.083
C6: C5 1.337, C7 1.471, H22 1.084
C7: C6 1.471, C8 1.400, C13 1.398
C8: C7 1.400, C9 1.388, H23 1.082
C9: C8 1.388, C10 1.384, H24 1.080
C10: C9 1.384, F11 1.342, C12 1.382
F11: C10 1.342
C12: C10 1.382, C13 1.390, H25 1.080
C13: C7 1.398, C12 1.390, H26 1.083
C14: C4 1.529, N15 1.347, O16 1.217
N15: C14 1.347, H27 1.003, H28 1.004
O16: C14 1.217

Double bonds: C1=C2, C5=C6, C14=O16
Aromatic bonds: C7:C8, C7:C13, C8:C9, C9:C10, C10:C12, C12:C13

SMILES: C=CO[C@H](/C=C\c1ccc(F)cc1)C(N)=O